Torsional energies of C[P@@H]CC(C)=O (computed, gas phase, the rest relaxed at each angle, atoms numbered as in the SMILES, hydrogens last, machine-learned potential, ±0.004 eV):

C1-P2-C3-C4 angle (degrees)  torsional energy (eV)
0                            0.138
30                           0.035
60                           0.000
90                           0.079
120                          0.135
150                          0.093
180                          0.077
210                          0.140
240                          0.162
270                          0.146
300                          0.134
330                          0.186